Calculated conformers (gas phase, atoms numbered as in the SMILES, hydrogens last, from a machine-learned potential, ±0.1 kcal/mol)

Cc1ncnc2c1C[C@@H]1CCCO[C@@H]1CCO2

conformer,shape,relative energy (kcal/mol)
1,C8 on C9 equatorial; C15 on C14 axial,0.00
2,C8 on C9 axial; C15 on C14 equatorial,0.33
3,C8 on C9 axial; C15 on C14 equatorial,3.02
4,C8 on C9 equatorial; C15 on C14 axial,3.97
5,differs in other angles,4.99

Cc1ncnc2c1C[C@@H]1CCCO[C@H]1CCO2

conformer,shape,relative energy (kcal/mol)
1,C8 on C9 equatorial; C15 on C14 equatorial,0.00
2,C8 on C9 equatorial; C15 on C14 equatorial,3.40
3,C8 on C9 equatorial; C15 on C14 equatorial,4.03
4,differs in other angles,5.53

Cc1ncnc2nn(C=O)c(C(F)F)c12

conformer,shape,relative energy (kcal/mol)
1,N7-N8-C9-O10 -180°; N8-C11-C12-F13 -124°,0.00
2,N7-N8-C9-O10 179°; N8-C11-C12-F13 61°,3.01
3,N7-N8-C9-O10 1°; N8-C11-C12-F13 59°,5.02
4,N7-N8-C9-O10 3°; N8-C11-C12-F13 -73°,7.68

Cc1ncncc1NC(=O)c1ccc2nn(C(C)C)cc2c1

conformer,shape,relative energy (kcal/mol)
1,C6-C7-N8-C9 8°; C7-N8-C9-O10 1°; N8-C9-C11-C12 22°; N15-N16-C17-C18 64°,0.00
2,C6-C7-N8-C9 -14°; C7-N8-C9-O10 -1°; N8-C9-C11-C12 152°; N15-N16-C17-C18 60°,0.23
3,C6-C7-N8-C9 -1°; C7-N8-C9-O10 -4°; N8-C9-C11-C12 156°; N15-N16-C17-C18 -62°,0.24
4,C6-C7-N8-C9 -1°; C7-N8-C9-O10 0°; N8-C9-C11-C12 -19°; N15-N16-C17-C18 90°,0.76
5,C6-C7-N8-C9 9°; C7-N8-C9-O10 1°; N8-C9-C11-C12 -154°; N15-N16-C17-C18 -133°,1.07

Cc1ncncc1NS(=O)(=O)c1nsc2cccnc12

conformer,shape,relative energy (kcal/mol)
1,C6-C7-N8-S9 99°; C7-N8-S9-O10 46°; N8-S9-C12-N13 134°,0.00
2,C6-C7-N8-S9 -27°; C7-N8-S9-O10 59°; N8-S9-C12-N13 134°,0.12
3,C6-C7-N8-S9 -50°; C7-N8-S9-O10 50°; N8-S9-C12-N13 -12°,1.71

Cc1ncnnc1C(=O)Nc1cc(Cl)ccc1Br

conformer,shape,relative energy (kcal/mol)
1,N6-C7-C8-O9 179°; C7-C8-N10-C11 180°; C8-N10-C11-C12 -1°; hydrogen bond N10-H···N6 2.07 Å,0.00
2,N6-C7-C8-O9 173°; C7-C8-N10-C11 176°; C8-N10-C11-C12 -113°,4.27